Vibrations, calculated (gas phase, harmonic)

FC(F)(F)O[C@@H]1CC[C@H]2SC[C@@H]3CCCC[C@H]3[C@H]2C1, C14H21F3OS:

Harmonic vibrations (cm^-1): 20, 38, 51, 88, 107, 124, 159, 173, 211, 213, 240, 278, 290, 316, 321, 345, 360, 386, 428, 452, 466, 482, 497, 527, 535, 611, 626, 635, 678, 685, 693, 770, 779, 836, 853, 870, 876, 880, 895, 920, 932, 943, 956, 966, 982, 1044, 1060, 1070, 1079, 1092, 1096, 1100, 1118, 1128, 1134, 1151, 1165, 1177, 1189, 1214, 1221, 1229, 1247, 1261, 1271, 1273, 1290, 1298, 1313, 1318, 1326, 1329, 1337, 1350, 1354, 1362, 1372, 1377, 1380, 1388, 1389, 1394, 1400, 1413, 1440, 1466, 1490, 1490, 1492, 1495, 1495, 1507, 1515, 2965, 2987, 3006, 3016, 3018, 3019, 3024, 3028, 3031, 3046, 3046, 3060, 3064, 3065, 3076, 3081, 3082, 3090, 3093, 3110, 3120
Zero-point energy: 895.0 kJ/mol
Entropy at 298.15 K (vibrations below 60 cm^-1 counted as 60): 548.4 J/(mol K)
Rotational constants (GHz): 0.527, 0.208, 0.181

FC(F)(F)O[C@@H]1CC[C@@H]2SCc3c(coc3Br)[C@@H]2C1, C12H12BrF3O2S:

Harmonic vibrations (cm^-1): 23, 34, 48, 67, 95, 106, 137, 151, 171, 249, 258, 260, 286, 298, 336, 355, 378, 400, 450, 463, 492, 505, 524, 582, 611, 631, 641, 665, 680, 721, 738, 758, 772, 791, 834, 884, 895, 916, 934, 954, 968, 995, 1066, 1078, 1098, 1101, 1126, 1151, 1168, 1172, 1178, 1192, 1203, 1233, 1240, 1263, 1272, 1280, 1300, 1312, 1328, 1331, 1346, 1360, 1378, 1386, 1400, 1411, 1435, 1472, 1488, 1492, 1509, 1580, 1647, 3002, 3024, 3038, 3044, 3047, 3053, 3059, 3095, 3106, 3106, 3112, 3282
Zero-point energy: 604.2 kJ/mol
Entropy at 298.15 K (vibrations below 60 cm^-1 counted as 60): 555.0 J/(mol K)
Rotational constants (GHz): 0.598, 0.112, 0.101

FC(F)(F)O[C@@H]1CC[C@H]2SCc3c(coc3Br)[C@@H]2C1, C12H12BrF3O2S:

Harmonic vibrations (cm^-1): 23, 36, 49, 60, 87, 106, 139, 147, 187, 230, 246, 263, 268, 286, 337, 352, 384, 417, 436, 451, 459, 483, 520, 536, 608, 631, 646, 656, 682, 725, 743, 775, 785, 799, 844, 887, 896, 903, 941, 966, 997, 1008, 1061, 1080, 1105, 1115, 1130, 1138, 1170, 1178, 1185, 1191, 1205, 1232, 1241, 1267, 1273, 1285, 1301, 1311, 1315, 1329, 1354, 1363, 1375, 1386, 1399, 1407, 1433, 1472, 1490, 1498, 1509, 1581, 1647, 3000, 3015, 3031, 3043, 3044, 3044, 3061, 3097, 3103, 3103, 3107, 3284
Zero-point energy: 603.9 kJ/mol
Entropy at 298.15 K (vibrations below 60 cm^-1 counted as 60): 558.8 J/(mol K)
Rotational constants (GHz): 0.602, 0.107, 0.094

FC(F)(F)O[C@@H]1CC[C@H]2SCc3c(coc3Br)[C@H]2C1, C12H12BrF3O2S:

Harmonic vibrations (cm^-1): 21, 38, 46, 64, 100, 101, 134, 157, 160, 206, 249, 260, 316, 335, 352, 353, 383, 403, 453, 477, 482, 531, 571, 575, 611, 628, 640, 665, 693, 724, 740, 760, 773, 784, 848, 863, 886, 902, 926, 945, 971, 1017, 1023, 1056, 1080, 1085, 1125, 1154, 1168, 1172, 1184, 1188, 1205, 1216, 1244, 1265, 1269, 1277, 1293, 1317, 1328, 1338, 1353, 1372, 1381, 1396, 1405, 1412, 1428, 1472, 1475, 1488, 1495, 1580, 1647, 3030, 3038, 3042, 3048, 3051, 3054, 3092, 3098, 3105, 3106, 3109, 3279
Zero-point energy: 604.6 kJ/mol
Entropy at 298.15 K (vibrations below 60 cm^-1 counted as 60): 554.4 J/(mol K)
Rotational constants (GHz): 0.634, 0.116, 0.103

FC(F)(F)O[C@@H]1CC[C@@H]2Sc3c[nH]nc3[C@H]2C1, C10H11F3N2OS:

Harmonic vibrations (cm^-1): 24, 46, 57, 98, 154, 166, 184, 230, 246, 321, 347, 358, 394, 422, 450, 457, 463, 491, 506, 532, 575, 631, 636, 647, 691, 710, 772, 785, 793, 859, 867, 909, 924, 950, 964, 997, 1026, 1054, 1064, 1080, 1099, 1119, 1144, 1173, 1181, 1193, 1217, 1238, 1263, 1274, 1291, 1313, 1321, 1330, 1354, 1370, 1382, 1386, 1398, 1419, 1430, 1474, 1479, 1490, 1503, 1505, 1602, 3003, 3018, 3041, 3049, 3054, 3091, 3100, 3107, 3115, 3276, 3691
Zero-point energy: 558.5 kJ/mol
Entropy at 298.15 K (vibrations below 60 cm^-1 counted as 60): 495.6 J/(mol K)
Rotational constants (GHz): 0.852, 0.238, 0.206

FC(F)(F)O[C@@H]1CC[C@H]2Sc3c[nH]nc3[C@@H]2C1, C10H11F3N2OS:

Harmonic vibrations (cm^-1): 23, 52, 58, 94, 139, 167, 218, 232, 249, 281, 298, 361, 402, 423, 448, 459, 462, 471, 514, 521, 542, 631, 637, 649, 680, 696, 772, 792, 798, 843, 886, 904, 932, 964, 984, 1000, 1046, 1055, 1070, 1088, 1109, 1136, 1149, 1175, 1179, 1192, 1233, 1240, 1266, 1278, 1294, 1304, 1308, 1330, 1350, 1361, 1376, 1382, 1393, 1425, 1434, 1474, 1492, 1500, 1504, 1510, 1602, 2976, 3022, 3042, 3045, 3051, 3062, 3097, 3106, 3116, 3278, 3688
Zero-point energy: 558.2 kJ/mol
Entropy at 298.15 K (vibrations below 60 cm^-1 counted as 60): 498.2 J/(mol K)
Rotational constants (GHz): 0.936, 0.211, 0.181